Bond lengths and angles, calculated (gas phase, atoms numbered as in the SMILES, hydrogens last)

CC(=O)OCN(C)C(=O)CS

bond: length (Å)
C1-C2: 1.495
C2=O3: 1.204
C2-O4: 1.354
O4-C5: 1.440
C5-N6: 1.423
N6-C7: 1.458
N6-C8: 1.373
C8=O9: 1.218
C8-C10: 1.513
C10-S11: 1.817

angle: value (degrees)
C1-C2-O3: 125.5
C1-C2-O4: 110.7
O3-C2-O4: 123.7
C2-O4-C5: 116.6
O4-C5-N6: 111.2
C5-N6-C7: 117.7
C5-N6-C8: 124.0
C7-N6-C8: 116.0
N6-C8-O9: 120.8
N6-C8-C10: 119.8
O9-C8-C10: 119.4
C8-C10-S11: 109.1

C[C@@](C#N)(c1nnsn1)[C@@]1([N+](=O)[O-])CSCS1

bond: length (Å)
C1-C2: 1.543
C2-C3: 1.473
C3#N4: 1.156
C2-C5: 1.514
C5:N6: 1.365
N6:N7: 1.297
N7:S8: 1.648
S8:N9: 1.613
C2-C10: 1.558
C10-N11: 1.548
N11=O12: 1.216
N11-O13: 1.218
C10-C14: 1.545
C14-S15: 1.800
S15-C16: 1.792
C16-S17: 1.806
N9:C5: 1.316
S17-C10: 1.819

angle: value (degrees)
C1-C2-C3: 107.1
C1-C2-C5: 108.1
C1-C2-C10: 110.5
C3-C2-C5: 108.7
C3-C2-C10: 109.8
C5-C2-C10: 112.4
C2-C3-N4: 175.9
C2-C5-N6: 120.9
C2-C5-N9: 121.7
N6-C5-N9: 117.3
C5-N6-N7: 111.3
N6-N7-S8: 108.8
N7-S8-N9: 96.9
S8-N9-C5: 105.7

C[C@@](C#N)(c1nnsn1)[C@]1([N+](=O)[O-])CSCS1

bond: length (Å)
C1-C2: 1.535
C2-C3: 1.472
C3#N4: 1.156
C2-C5: 1.515
C5:N6: 1.368
N6:N7: 1.293
N7:S8: 1.653
S8:N9: 1.614
C2-C10: 1.575
C10-N11: 1.552
N11=O12: 1.221
N11-O13: 1.214
C10-C14: 1.527
C14-S15: 1.795
S15-C16: 1.792
C16-S17: 1.819
N9:C5: 1.316
S17-C10: 1.806

angle: value (degrees)
C1-C2-C3: 108.4
C1-C2-C5: 110.1
C1-C2-C10: 112.5
C3-C2-C5: 108.5
C3-C2-C10: 107.0
C5-C2-C10: 110.3
C2-C3-N4: 178.5
C2-C5-N6: 120.6
C2-C5-N9: 122.1
N6-C5-N9: 117.3
C5-N6-N7: 111.3
N6-N7-S8: 108.9
N7-S8-N9: 96.7
S8-N9-C5: 105.8